## Reaction enthalpies from bond strengths (calculated, isolated molecules, 298.15 K, bond dissociation enthalpies in kJ/mol, ±2 kJ/mol)

CS(=O)(=O)C(O)(O)Cc1ccco1 + C (methane) -> CCC(O)(O)S(C)(=O)=O + c1ccoc1 (furan)
Broken: C-C in CS(=O)(=O)C(O)(O)Cc1ccco1 478.1, C-H in C (methane) 438.0
Formed: C-C in CCC(O)(O)S(C)(=O)=O 380.8, C-H in c1ccoc1 (furan) 501.7
ΔH = 916.1 - 882.5 = 33.6 kJ/mol